**Binding of pairs of molecules, calculated (isolated molecules, best geometry found, against the relaxed molecules far apart, machine-learned potential, ±0.004 eV)**

pair: energy gained on contact (eV)
O=CBCO with FC(F)F: 0.206
O=C(O)CNF with CNC(C)=O: 0.679
[O-][N+]#C[C@@H]1CO1 with Cl: 0.240
CC(C)CCCl with c1ccoc1: 0.152